## Calculated enthalpies of isomers of C19H25N3OS (gas phase, 298.15 K, ±0.3 kcal/mol)

isomer	ΔH relative to the lowest isomer listed (kcal/mol)
C[C@@H]1SC[C@@H](CNc2ccccc2)[C@@H]2C[C@H](N(C)c3ccon3)[C@@H]21	4.4
C[C@@H]1SC[C@@H](CNc2ccccc2)[C@H]2C[C@H](N(C)c3ccon3)[C@H]21	0.2
C[C@@H]1SC[C@@H](CNc2ccccc2)[C@H]2C[C@H](N(C)c3ccon3)[C@@H]21	7.1
C[C@@H]1SC[C@H](CNc2ccccc2)[C@@H]2C[C@@H](N(C)c3ccon3)[C@@H]21	0.0